Computed electron affinities of radicals (isolated molecules, 298.15 K, machine-learned potential, ±2 kJ/mol)

radical            anion               electron affinity (kJ/mol)
CSC1[CH]C(=O)NC1   CSC1[CH-]C(=O)NC1   185.3
CSN1CC(S)[CH]C1=O  CSN1CC(S)[CH-]C1=O  215.5
CSN1CC(O)[CH]C1=O  CSN1CC(O)[CH-]C1=O  221.4
CSN1CC(F)[CH]C1=O  CSN1CC(F)[CH-]C1=O  235.7
CSN1CC([O])CC1=O   CSN1CC([O-])CC1=O   256.3
CSN1CC([S])CC1=O   CSN1CC([S-])CC1=O   258.9
CSC1C[N]C(=O)C1    CSC1C[N-]C(=O)C1    274.1